Calculated conformers (gas phase, atoms numbered as in the SMILES, hydrogens last, machine-learned potential, ±0.4 kJ/mol)

CC(=O)[C@H]1CCC[C@@]1(C)C=O

| conformer | shape | energy above the lowest (kJ/mol) |
| --- | --- | --- |
| 1 | C1-C2-C4-C5 46°; C7-C8-C10-O11 82° | 0.0 |
| 2 | C1-C2-C4-C5 106°; C7-C8-C10-O11 140° | 0.6 |
| 3 | C1-C2-C4-C5 51°; C7-C8-C10-O11 -103° | 4.8 |
| 4 | C1-C2-C4-C5 -173°; C7-C8-C10-O11 114° | 6.9 |
| 5 | C1-C2-C4-C5 -32°; C7-C8-C10-O11 -2° | 8.3 |

CC(=O)[C@H]1CCC[C@@H]1B(O)OCSc1cnc2c(n1)CCCCC2

| conformer | shape | energy above the lowest (kJ/mol) |
| --- | --- | --- |
| 1 | C1-C2-C4-C5 52°; C7-C8-B9-O10 92°; C8-B9-O10-H36 -172°; C8-B9-O11-C12 -175°; B9-O11-C12-S13 -89°; hydrogen bond O10-H···N19 1.82 Å | 0.0 |
| 2 | C1-C2-C4-C5 168°; C7-C8-B9-O10 -29°; C8-B9-O10-H36 -160°; C8-B9-O11-C12 -176°; B9-O11-C12-S13 -59° | 15.3 |
| 3 | C1-C2-C4-C5 55°; C7-C8-B9-O10 175°; C8-B9-O10-H36 4°; C8-B9-O11-C12 -171°; B9-O11-C12-S13 84°; hydrogen bond O10-H···O3 1.89 Å | 19.1 |
| 4 | C1-C2-C4-C5 67°; C7-C8-B9-O10 155°; C8-B9-O10-H36 6°; C8-B9-O11-C12 -36°; B9-O11-C12-S13 -118°; hydrogen bond O10-H···O3 2.03 Å | 26.5 |
| 5 | C1-C2-C4-C5 -40°; C7-C8-B9-O10 127°; C8-B9-O10-H36 -178°; C8-B9-O11-C12 177°; B9-O11-C12-S13 -96° | 29.1 |

CC(=O)[C@H]1CCC[C@H]1C(=O)N[C@]1(C(N)=O)CCO[C@@H]2CNC[C@H]21

| conformer | shape | energy above the lowest (kJ/mol) |
| --- | --- | --- |
| 1 | C1-C2-C4-C5 91°; C7-C8-C9-O10 156°; C8-C9-N11-C12 -177°; C9-N11-C12-C13 -57°; N11-C12-C13-N14 -32°; N11 on C12 equatorial; C13 on C12 axial; C20 on C19 equatorial; C22 on C23 equatorial; hydrogen bond N14-H···O3 2.16 Å | 0.0 |
| 2 | C1-C2-C4-C5 93°; C7-C8-C9-O10 156°; C8-C9-N11-C12 167°; C9-N11-C12-C13 68°; N11-C12-C13-N14 27°; N11 on C12 equatorial; C13 on C12 axial; C20 on C19 equatorial; C22 on C23 equatorial | 5.8 |
| 3 | C1-C2-C4-C5 -61°; C7-C8-C9-O10 -7°; C8-C9-N11-C12 -172°; C9-N11-C12-C13 -74°; N11-C12-C13-N14 60°; N11 on C12 equatorial; C13 on C12 axial; C20 on C19 equatorial; C22 on C23 equatorial; hydrogen bond N14-H···O10 1.87 Å | 11.0 |
| 4 | C1-C2-C4-C5 88°; C7-C8-C9-O10 154°; C8-C9-N11-C12 180°; C9-N11-C12-C13 -80°; N11-C12-C13-N14 10°; hydrogen bond N14-H···O3 2.10 Å | 16.0 |
| 5 | C1-C2-C4-C5 70°; C7-C8-C9-O10 -18°; C8-C9-N11-C12 -167°; C9-N11-C12-C13 -63°; N11-C12-C13-N14 -35°; N11 on C12 equatorial; C13 on C12 axial; C20 on C19 equatorial; C22 on C23 equatorial | 21.7 |

CC(=O)[C@H]1CCC[C@H]1C(=O)N[C@@]1(C(N)=O)CCO[C@@H]2CNC[C@@H]21

| conformer | shape | energy above the lowest (kJ/mol) |
| --- | --- | --- |
| 1 | C1-C2-C4-C5 92°; C7-C8-C9-O10 156°; C8-C9-N11-C12 -179°; C9-N11-C12-C13 -60°; N11-C12-C13-N14 -30°; N11 on C12 axial; C13 on C12 equatorial; C20 on C19 equatorial; C22 on C23 axial; hydrogen bond N14-H···O3 2.15 Å | 0.0 |
| 2 | C1-C2-C4-C5 43°; C7-C8-C9-O10 71°; C8-C9-N11-C12 -173°; C9-N11-C12-C13 178°; N11-C12-C13-N14 159°; hydrogen bond N11-H···O15 1.99 Å; hydrogen bond N14-H···O18 1.94 Å | 3.7 |
| 3 | C1-C2-C4-C5 95°; C7-C8-C9-O10 153°; C8-C9-N11-C12 178°; C9-N11-C12-C13 -174°; N11-C12-C13-N14 175°; hydrogen bond N11-H···O15 1.99 Å; hydrogen bond N14-H···O18 1.90 Å | 8.0 |
| 4 | C1-C2-C4-C5 169°; C7-C8-C9-O10 -158°; C8-C9-N11-C12 174°; C9-N11-C12-C13 -176°; N11-C12-C13-N14 162°; hydrogen bond N11-H···O15 1.97 Å; hydrogen bond N14-H···O18 1.94 Å | 9.2 |
| 5 | C1-C2-C4-C5 153°; C7-C8-C9-O10 41°; C8-C9-N11-C12 -179°; C9-N11-C12-C13 -179°; N11-C12-C13-N14 178°; hydrogen bond N11-H···O15 1.96 Å; hydrogen bond N14-H···O18 1.86 Å | 13.8 |

CC(=O)[C@H]1CCC[C@@H]1C(=O)N[C@]1(C(N)=O)CCO[C@H]2CNC[C@@H]21

| conformer | shape | energy above the lowest (kJ/mol) |
| --- | --- | --- |
| 1 | C1-C2-C4-C5 67°; C7-C8-C9-O10 -20°; C8-C9-N11-C12 172°; C9-N11-C12-C13 76°; N11-C12-C13-N14 -54°; N11 on C12 axial; C13 on C12 equatorial; C20 on C19 equatorial; C22 on C23 equatorial; hydrogen bond N11-H···O3 2.18 Å; hydrogen bond N14-H···O10 1.89 Å | 0.0 |
| 2 | C1-C2-C4-C5 54°; C7-C8-C9-O10 -11°; C8-C9-N11-C12 -173°; C9-N11-C12-C13 54°; N11-C12-C13-N14 -132°; N11 on C12 axial; C13 on C12 equatorial; C20 on C19 equatorial; C22 on C23 equatorial; hydrogen bond N11-H···O3 2.08 Å | 13.6 |
| 3 | C1-C2-C4-C5 83°; C7-C8-C9-O10 -93°; C8-C9-N11-C12 -162°; C9-N11-C12-C13 51°; N11-C12-C13-N14 -139°; N11 on C12 axial; C13 on C12 equatorial; C20 on C19 equatorial; C22 on C23 equatorial | 20.3 |
| 4 | C1-C2-C4-C5 46°; C7-C8-C9-O10 -17°; C8-C9-N11-C12 176°; C9-N11-C12-C13 -61°; N11-C12-C13-N14 62°; hydrogen bond N11-H···O3 2.06 Å; hydrogen bond N14-H···O10 1.81 Å | 28.8 |
| 5 | C1-C2-C4-C5 155°; C7-C8-C9-O10 -111°; C8-C9-N11-C12 -171°; C9-N11-C12-C13 -68°; N11-C12-C13-N14 44°; N11 on C12 axial; C13 on C12 equatorial; C20 on C19 equatorial; C22 on C23 equatorial; hydrogen bond N14-H···O10 1.82 Å | 29.4 |

CC(=O)[C@H]1CCC[C@@H]1C(=O)N[C@@]1(C(N)=O)CCO[C@H]2CNC[C@H]21

| conformer | shape | energy above the lowest (kJ/mol) |
| --- | --- | --- |
| 1 | C1-C2-C4-C5 70°; C7-C8-C9-O10 -27°; C8-C9-N11-C12 167°; C9-N11-C12-C13 78°; N11-C12-C13-N14 -65°; N11 on C12 equatorial; C13 on C12 axial; C20 on C19 equatorial; C22 on C23 axial; hydrogen bond N11-H···O3 2.20 Å; hydrogen bond N14-H···O10 1.89 Å | 0.0 |
| 2 | C1-C2-C4-C5 52°; C7-C8-C9-O10 -72°; C8-C9-N11-C12 -177°; C9-N11-C12-C13 -62°; N11-C12-C13-N14 -28°; hydrogen bond N14-H···O3 2.17 Å | 14.6 |
| 3 | C1-C2-C4-C5 56°; C7-C8-C9-O10 -11°; C8-C9-N11-C12 171°; C9-N11-C12-C13 -49°; N11-C12-C13-N14 139°; hydrogen bond N11-H···O3 2.11 Å; hydrogen bond N21-H···O3 2.29 Å | 14.7 |
| 4 | C1-C2-C4-C5 70°; C7-C8-C9-O10 -19°; C8-C9-N11-C12 -171°; C9-N11-C12-C13 -78°; N11-C12-C13-N14 49°; hydrogen bond N11-H···O3 2.21 Å; hydrogen bond N14-H···O10 1.86 Å | 16.8 |
| 5 | C1-C2-C4-C5 -22°; C7-C8-C9-O10 15°; C8-C9-N11-C12 -164°; C9-N11-C12-C13 -64°; N11-C12-C13-N14 -32°; hydrogen bond N11-H···O3 2.07 Å; hydrogen bond N21-H···O3 2.16 Å | 22.4 |